**Geometry (computed, isolated molecules, Å, at the energy minimum)**

18
C9H7NS
C -1.22 -2.02 -1.50
H -2.65 -0.43 -1.30
H -2.11 1.68 -0.03
C 1.06 1.52 1.18
H 2.41 -0.14 0.91
C -1.65 -0.79 -1.07
C -0.24 2.03 0.91
C 1.43 0.28 0.72
H -1.86 -2.67 -2.08
N 0.94 -1.72 -0.47
H 0.44 -3.41 -1.50
C 0.08 -2.44 -1.17
C -0.77 0.01 -0.31
H -0.51 3.01 1.28
C 0.52 -0.49 -0.04
C -1.13 1.29 0.18
H 3.17 1.72 2.15
S 2.12 2.55 2.14

Structure: Sc1ccc2cccnc2c1

27
C15H11N
H -2.49 0.95 -4.52
C 0.16 -0.08 0.37
C -0.95 -0.67 1.03
H -3.00 -1.25 0.91
C -2.15 -0.80 0.39
C -2.32 -0.35 -0.94
C -3.54 -0.46 -1.64
H 4.86 0.36 2.92
H 0.84 0.80 -1.47
H -4.52 -0.06 -3.51
C 1.91 -0.97 1.92
C -1.22 0.24 -1.60
C 3.13 -0.86 2.58
H 3.46 -1.66 3.22
H 4.08 2.18 1.43
H 1.91 1.98 0.27
C -2.45 0.58 -3.50
N -1.30 0.70 -2.88
C 2.26 1.18 0.90
C 3.91 0.27 2.41
C -3.61 0.00 -2.93
H 1.31 -1.87 2.05
C 3.47 1.29 1.57
H -0.84 -1.00 2.05
C 1.46 0.04 1.07
H -4.40 -0.91 -1.16
C 0.01 0.37 -0.93

Structure: c1ccc(-c2ccc3cccnc3c2)cc1

30
C16H13N
H -3.93 1.50 1.85
H -1.68 0.78 2.72
C 2.31 -0.76 -0.14
H -2.91 -0.80 -2.43
H 0.45 -0.43 2.29
H 1.51 0.10 -1.94
C -1.50 0.29 1.78
H 3.35 1.72 -2.21
C 3.34 -0.70 0.78
H -5.07 0.39 -2.13
C 3.35 1.04 -1.37
C 4.39 1.09 -0.44
C -2.20 -0.32 -0.46
H -5.58 1.53 0.01
C -0.14 -1.02 0.29
C -4.34 0.37 -1.33
C -4.63 1.02 -0.11
H 5.19 1.80 -0.56
H 3.35 -1.39 1.62
C -0.33 -0.38 1.54
H 5.18 0.24 1.36
H 1.38 -2.41 0.84
C -3.72 1.00 0.91
C 2.32 0.13 -1.22
C 4.38 0.21 0.64
C 1.16 -1.73 0.02
H 1.04 -2.32 -0.89
N -1.02 -0.99 -0.68
C -3.15 -0.29 -1.50
C -2.48 0.33 0.76

Structure: c1ccc(Cc2ccc3ccccc3n2)cc1

24
C12H11N
C 0.10 -1.27 -1.46
H 3.37 -2.45 1.44
H 0.50 -1.90 2.47
C -1.99 3.03 -0.91
C -1.47 3.08 0.40
C 2.46 -1.87 1.47
H -2.12 1.90 -2.72
C -0.95 0.87 -1.23
C -0.71 2.05 0.89
C 1.38 -2.22 0.48
N 0.32 -0.08 0.62
C -0.44 0.92 0.09
C 1.21 -2.52 1.95
H -0.31 2.07 1.89
H 0.35 -2.16 -2.02
C 0.57 -1.14 -0.12
H -1.68 3.94 1.02
C -1.73 1.95 -1.71
H 2.58 -0.81 1.67
H 1.25 -3.55 2.26
C -0.65 -0.28 -2.00
H 1.57 -3.07 -0.17
H -1.03 -0.35 -3.02
H -2.59 3.85 -1.29

Structure: c1ccc2nc(C3CC3)ccc2c1

25
C14H9BrO
C 2.21 -3.25 1.57
H -2.56 -0.10 -1.10
H -3.83 1.84 -1.94
H 2.41 -4.29 1.42
C 1.45 -1.12 1.42
C -0.23 2.31 -0.64
C -2.25 3.24 -1.57
O 2.28 -1.19 2.51
H -2.81 4.10 -1.93
H -0.49 4.39 -1.10
C -2.82 1.98 -1.58
C 0.55 -2.50 -0.33
C 2.71 -2.48 2.56
H 0.46 -3.44 -0.85
H 0.86 0.94 1.53
H -0.75 -1.45 -1.66
C -0.03 -0.13 -0.13
C 1.37 -2.37 0.80
C -0.13 -1.38 -0.77
C -2.10 0.88 -1.12
Br 3.86 -2.89 3.95
C -0.79 1.03 -0.64
C 0.78 0.01 1.00
C -0.95 3.41 -1.10
H 0.79 2.44 -0.30

Structure: Brc1cc2ccc(-c3ccccc3)cc2o1

28
C15H11BrO
H 1.94 -1.48 -2.38
C 0.71 -0.71 2.95
C 0.39 0.13 -4.36
H -1.76 -2.74 4.10
H -1.97 0.44 1.23
C -0.11 1.62 -1.12
C 1.36 -0.27 -0.71
C 0.63 0.84 -0.23
C 0.64 1.16 1.24
C -0.08 1.24 -2.45
Br -1.18 1.81 -6.16
C -1.27 -1.95 3.53
C 1.38 -0.62 -2.04
H 0.14 2.11 1.41
C -0.42 1.18 -4.59
H 1.77 -0.53 3.07
C 0.09 -1.72 3.68
H 1.91 -0.86 0.01
C -1.39 -0.16 1.93
O -0.74 1.89 -3.47
C -2.01 -1.16 2.66
H 0.77 -0.55 -5.10
H 0.67 -2.33 4.36
H -0.67 2.48 -0.79
H -3.08 -1.34 2.54
C -0.02 0.08 2.06
H 1.67 1.28 1.58
C 0.64 0.15 -2.94

Structure: Brc1cc2ccc(Cc3ccccc3)cc2o1